Geometry (computed, gas phase, Å, at the energy minimum)

C=C[C@H]1C[C@H]1N, C5H9N:

15
C5H9N
H 0.4981 -2.3784 -0.0433
H 0.8296 1.8335 2.2354
H -2.1000 0.7349 -1.1808
H 1.6178 0.3647 -0.3405
H 2.5179 1.6820 1.4990
C -0.8852 -0.9158 -0.3108
H -1.7689 -1.3628 0.1325
H -0.1998 -2.3917 -1.5182
C -0.4631 0.3998 0.3036
C 1.4635 1.4544 1.4444
C -1.0970 0.3531 -1.0701
H -0.4334 0.5197 -1.9056
C 0.9630 0.7375 0.4368
N 0.1522 -1.7886 -0.7878
H -1.0948 0.7578 1.1054

Rotational constants (GHz): 6.858, 2.468, 2.061

C=C[C@H]1C[C@H]1Oc1ccccc1, C11H12O:

24
C11H12O
H 0.7003 -2.9476 -2.2044
H -1.0963 -2.6232 -2.4929
C -1.4225 1.5583 1.2847
H 0.9883 -0.8198 1.0092
C -1.6354 -0.0885 3.0349
C -0.5294 -0.7555 2.5292
C -0.3118 0.8802 0.7849
H -1.7491 2.4594 0.7858
H -0.7603 -0.2543 -2.0645
C 1.3841 -0.3571 -1.6774
H -0.1775 -1.6591 3.0068
H -2.9390 1.6026 2.7875
H -2.1481 -0.4647 3.9078
C 1.4549 0.8466 -0.7663
H 2.7622 1.2044 -2.5141
C -2.0791 1.0720 2.4036
O 0.2675 1.4324 -0.3253
H 2.2664 0.8950 -0.0501
C 1.7442 1.0209 -2.2086
H 0.9817 1.5230 -2.7852
H 2.1985 -1.0638 -1.5827
C 0.1407 -0.2806 1.4026
C 0.0765 -0.9412 -2.0154
C -0.1168 -2.2395 -2.2503

Rotational constants (GHz): 1.744, 0.614, 0.531